Reaction thermochemistry, calculated (gas phase, 298.15 K, ±3 kJ/mol):

reaction	reaction enthalpy (kJ/mol)	Gibbs energy of reaction (kJ/mol)
C=CCN=CCN(C)C + C=CC=C (1,3-butadiene) = CN(C)CC=NCC1CC=CCC1	-172	-109
C=CCN=CCOC + [H][H] (hydrogen) = C=CCNCCOC	-96	-60
CC(=O)CC=NCC#N + ClCl (chlorine) = CC(=O)CC=NC(Cl)C#N + Cl (hydrogen chloride)	-108	-105
CC(=O)CC=NCCO + ClCl (chlorine) = CC(=O)CC=NC(Cl)CO + Cl (hydrogen chloride)	-126	-125